Bond dissociation enthalpy by substituent, calculated (isolated molecules, 298.15 K, from a machine-learned potential, ±0.5 kcal/mol)

{"substituent": "chloro", "molecule": "COC(CCl)(OC)SC", "product": "CO[C](OC)SC + [CH2]Cl", "bond_dissociation_enthalpy_kcal_per_mol": 81.9}
{"substituent": "benzyl", "molecule": "COC(CCc1ccccc1)(OC)SC", "product": "CO[C](OC)SC + [CH2]Cc1ccccc1", "bond_dissociation_enthalpy_kcal_per_mol": 86.1}
{"substituent": "H", "molecule": "COC(C)(OC)SC", "product": "CO[C](OC)SC + [CH3]", "bond_dissociation_enthalpy_kcal_per_mol": 85.5}
{"substituent": "trifluoromethoxy", "molecule": "COC(COC(F)(F)F)(OC)SC", "product": "CO[C](OC)SC + [CH2]OC(F)(F)F", "bond_dissociation_enthalpy_kcal_per_mol": 83.8}
{"substituent": "methylsulfinyl", "molecule": "COC(CS(C)=O)(OC)SC", "product": "CO[C](OC)SC + [CH2]S(C)=O", "bond_dissociation_enthalpy_kcal_per_mol": 83.0}
{"substituent": "methylsulfonyl", "molecule": "COC(CS(C)(=O)=O)(OC)SC", "product": "CO[C](OC)SC + [CH2]S(C)(=O)=O", "bond_dissociation_enthalpy_kcal_per_mol": 85.6}
{"substituent": "cyanomethyl", "molecule": "COC(CCC#N)(OC)SC", "product": "CO[C](OC)SC + [CH2]CC#N", "bond_dissociation_enthalpy_kcal_per_mol": 85.5}

{"substituent": "hydroxymethyl", "molecule": "N#CCOC(=O)C(O)CO", "product": "N#CCOC(=O)[C](O)CO + [H]", "bond_dissociation_enthalpy_kcal_per_mol": 85.8}
{"substituent": "acetyl", "molecule": "CC(=O)C(O)C(=O)OCC#N", "product": "CC(=O)[C](O)C(=O)OCC#N + [H]", "bond_dissociation_enthalpy_kcal_per_mol": 77.9}
{"substituent": "chloro", "molecule": "N#CCOC(=O)C(O)Cl", "product": "N#CCOC(=O)[C](O)Cl + [H]", "bond_dissociation_enthalpy_kcal_per_mol": 88.4}
{"substituent": "trifluoromethyl", "molecule": "N#CCOC(=O)C(O)C(F)(F)F", "product": "N#CCOC(=O)[C](O)C(F)(F)F + [H]", "bond_dissociation_enthalpy_kcal_per_mol": 90.0}
{"substituent": "aminomethyl", "molecule": "N#CCOC(=O)C(O)CN", "product": "N#CCOC(=O)[C](O)CN + [H]", "bond_dissociation_enthalpy_kcal_per_mol": 85.7}
{"substituent": "isopropyl", "molecule": "CC(C)C(O)C(=O)OCC#N", "product": "CC(C)[C](O)C(=O)OCC#N + [H]", "bond_dissociation_enthalpy_kcal_per_mol": 83.0}
{"substituent": "benzyl", "molecule": "N#CCOC(=O)C(O)Cc1ccccc1", "product": "N#CCOC(=O)[C](O)Cc1ccccc1 + [H]", "bond_dissociation_enthalpy_kcal_per_mol": 83.3}
{"substituent": "methylthio", "molecule": "CSC(O)C(=O)OCC#N", "product": "CS[C](O)C(=O)OCC#N + [H]", "bond_dissociation_enthalpy_kcal_per_mol": 83.2}
{"substituent": "methoxycarbonyl", "molecule": "COC(=O)C(O)C(=O)OCC#N", "product": "COC(=O)[C](O)C(=O)OCC#N + [H]", "bond_dissociation_enthalpy_kcal_per_mol": 85.4}
{"substituent": "amino", "molecule": "N#CCOC(=O)C(N)O", "product": "N#CCOC(=O)[C](N)O + [H]", "bond_dissociation_enthalpy_kcal_per_mol": 82.6}
{"substituent": "ethyl", "molecule": "CCC(O)C(=O)OCC#N", "product": "CC[C](O)C(=O)OCC#N + [H]", "bond_dissociation_enthalpy_kcal_per_mol": 82.0}
{"substituent": "carboxy", "molecule": "N#CCOC(=O)C(O)C(=O)O", "product": "N#CCOC(=O)[C](O)C(=O)O + [H]", "bond_dissociation_enthalpy_kcal_per_mol": 77.5}

{"substituent": "hydroxy", "molecule": "COc1cccc(NCO)c1", "product": "COc1c[c]ccc1 + [NH]CO", "bond_dissociation_enthalpy_kcal_per_mol": 101.1}
{"substituent": "amino", "molecule": "COc1cccc(NCN)c1", "product": "COc1c[c]ccc1 + [NH]CN", "bond_dissociation_enthalpy_kcal_per_mol": 100.3}
{"substituent": "methyl", "molecule": "CCNc1cccc(OC)c1", "product": "CC[NH] + COc1c[c]ccc1", "bond_dissociation_enthalpy_kcal_per_mol": 100.5}
{"substituent": "acetoxy", "molecule": "COc1cccc(NCOC(C)=O)c1", "product": "COc1c[c]ccc1 + CC(=O)OC[NH]", "bond_dissociation_enthalpy_kcal_per_mol": 104.3}
{"substituent": "dimethylamino", "molecule": "COc1cccc(NCN(C)C)c1", "product": "COc1c[c]ccc1 + CN(C)C[NH]", "bond_dissociation_enthalpy_kcal_per_mol": 101.2}
{"substituent": "bromo", "molecule": "COc1cccc(NCBr)c1", "product": "COc1c[c]ccc1 + [NH]CBr", "bond_dissociation_enthalpy_kcal_per_mol": 103.8}
{"substituent": "H", "molecule": "CNc1cccc(OC)c1", "product": "C[NH] + COc1c[c]ccc1", "bond_dissociation_enthalpy_kcal_per_mol": 100.6}
{"substituent": "isopropyl", "molecule": "COc1cccc(NCC(C)C)c1", "product": "COc1c[c]ccc1 + CC(C)C[NH]", "bond_dissociation_enthalpy_kcal_per_mol": 100.4}
{"substituent": "benzyl", "molecule": "COc1cccc(NCCc2ccccc2)c1", "product": "COc1c[c]ccc1 + [NH]CCc1ccccc1", "bond_dissociation_enthalpy_kcal_per_mol": 102.1}
{"substituent": "carbamoyl", "molecule": "COc1cccc(NCC(N)=O)c1", "product": "COc1c[c]ccc1 + [NH]CC(N)=O", "bond_dissociation_enthalpy_kcal_per_mol": 100.5}
{"substituent": "cyclopropyl", "molecule": "COc1cccc(NCC2CC2)c1", "product": "COc1c[c]ccc1 + [NH]CC1CC1", "bond_dissociation_enthalpy_kcal_per_mol": 101.0}
{"substituent": "methoxy", "molecule": "COCNc1cccc(OC)c1", "product": "COC[NH] + COc1c[c]ccc1", "bond_dissociation_enthalpy_kcal_per_mol": 101.8}